Bond strengths of NCC1=CCCC1 (calculated, gas phase, 298.15 K, from a machine-learned potential, ±0.4 kcal/mol)

{"bond": "C-N", "radicals_formed": "[NH2] + [CH2]C1=CCCC1", "bond_dissociation_enthalpy_kcal_per_mol": 71.1}
{"bond": "C-H", "radicals_formed": "N[CH]C1=CCCC1 + [H]", "bond_dissociation_enthalpy_kcal_per_mol": 78.8}
{"bond": "C-H", "radicals_formed": "NCC1=C[CH]CC1 + [H]", "bond_dissociation_enthalpy_kcal_per_mol": 84.7}
{"bond": "C-H", "radicals_formed": "NCC1=CCC[CH]1 + [H]", "bond_dissociation_enthalpy_kcal_per_mol": 85.8}
{"bond": "C-H", "radicals_formed": "NCC1=CC[CH]C1 + [H]", "bond_dissociation_enthalpy_kcal_per_mol": 97.0}
{"bond": "C-C", "radicals_formed": "[CH2]N + [C]1=CCCC1", "bond_dissociation_enthalpy_kcal_per_mol": 97.8}
{"bond": "N-H", "radicals_formed": "[NH]CC1=CCCC1 + [H]", "bond_dissociation_enthalpy_kcal_per_mol": 100.4}
{"bond": "C-H", "radicals_formed": "NCC1=[C]CCC1 + [H]", "bond_dissociation_enthalpy_kcal_per_mol": 113.9}